# Calculated bond dissociation enthalpies (isolated molecules, 298.15 K, some bonds left out, ±1.8 kJ/mol)

## CCCc1nnns1

bond: radicals formed | bond dissociation enthalpy (kJ/mol)
C-C: ethyl radical, [CH2]C + [CH2]c1nnns1 | 334.1
C-H: CC[CH]c1nnns1 + hydrogen atom, [H] | 372.0
C-C: methyl radical, [CH3] + [CH2]Cc1nnns1 | 378.2
C-H: C[CH]Cc1nnns1 + hydrogen atom, [H] | 414.9
C-H: [CH2]CCc1nnns1 + hydrogen atom, [H] | 425.5
C-C: [CH2]CC + [c]1nnns1 | 456.6

## N#CCC1CS1

C-C: [CH2]C#N + [CH]1CS1 | 354.2
C-H: N#C[CH]C1CS1 + hydrogen atom, [H] | 376.9
C-H: N#CC[C]1CS1 + hydrogen atom, [H] | 425.0
C-H: N#CCC1[CH]S1 + hydrogen atom, [H] | 425.9